A distorted molecule: computed positions (Å) and forces (kcal/mol/Å, ±0.2); atoms in the order of the SMILES, hydrogens last

C[Si](C)(C)/C=C\c1cccc(S)c1

Energy above the relaxed shape: 6.3 kcal/mol

{"atoms": ["C", "Si", "C", "C", "C", "C", "C", "C", "C", "C", "C", "S", "C", "H", "H", "H", "H", "H", "H", "H", "H", "H", "H", "H", "H", "H", "H", "H", "H"],
 "positions": [[0.164, -1.298, 3.399], [0.406, -0.766, 1.632], [0.379, 1.096, 1.565], [2.027, -1.42, 0.955], [-1.119, -1.471, 0.721], [-1.76, -1.056, -0.375], [-1.249, 0.005, -1.257], [-2.086, 1.109, -1.574], [-1.597, 2.109, -2.362], [-0.306, 2.103, -2.883], [0.581, 1.049, -2.541], [2.181, 1.026, -3.168], [0.051, -0.03, -1.798], [-0.789, -1.025, 3.811], [0.945, -0.924, 4.046], [0.167, -2.407, 3.472], [0.52, 1.502, 0.564], [-0.585, 1.503, 1.952], [1.152, 1.484, 2.186], [1.971, -2.488, 0.841], [2.801, -1.236, 1.69], [2.313, -0.977, 0.028], [-1.601, -2.311, 1.24], [-2.713, -1.531, -0.651], [-3.1, 1.096, -1.227], [-2.222, 2.973, -2.625], [0.115, 2.895, -3.469], [2.503, -0.172, -2.733], [0.679, -0.851, -1.536]],
 "forces": [[5.2, -28.8, -3.8], [-17.9, 2.6, -14.1], [-28.4, 2.9, -5.0], [-11.5, -1.8, 20.8], [10.3, -11.0, 18.1], [-1.9, -5.0, -8.2], [-2.6, 20.7, -16.9], [14.5, -36.2, 7.5], [-1.2, 37.5, -23.6], [28.6, -24.4, 20.3], [-54.4, -8.3, 3.1], [17.5, 16.3, -12.5], [-11.0, 19.9, 12.5], [-10.9, 10.8, 1.7], [5.2, 2.5, 5.0], [5.3, 11.5, -1.9], [0.1, -1.7, -1.0], [14.3, -8.4, -6.1], [16.9, 8.9, 13.1], [-0.7, -12.0, -4.2], [7.1, 3.8, 3.0], [4.2, 8.0, -14.6], [2.3, 6.0, -1.4], [8.6, 7.1, 0.5], [-6.3, 4.5, 4.1], [3.3, -10.8, 4.2], [-6.8, 10.3, -6.0], [3.3, -12.9, 5.1], [7.0, -11.9, 0.4]]}

Bond to hydrogen, length, relaxed length, force on H away from its neighbour:
C1–H14 1.074 1.091 13.1
C1–H15 1.081 1.091 7.6
C1–H16 1.111 1.090 -11.6
C3–H17 1.089 1.089 0.3
C3–H18 1.116 1.091 -17.5
C3–H19 1.065 1.092 23.2
C4–H20 1.076 1.091 12.4
C4–H21 1.083 1.092 7.8
C4–H22 1.066 1.090 17.1
C5–H23 1.099 1.090 -6.3
C6–H24 1.100 1.086 -10.6
C8–H25 1.072 1.082 7.2
C9–H26 1.098 1.080 -11.4
C10–H27 1.071 1.082 8.2
S12–H28 1.315 1.337 14.3
C13–H29 1.066 1.081 13.4